Isomers of C16H22BNO4S2 (computed, gas phase, 298.15 K, ±0.3 kcal/mol)

| isomer | enthalpy above the lowest of these (kcal/mol) |
| --- | --- |
| C#C[C@@](N[C@@]12CC[C@H](C)[C@@H]1S2)(B(O)O)C(=O)[C@H]1C[C@@H]2CCO[C@H]2S1 | 8.7 |
| C#C[C@@](N[C@@]12CC[C@H](C)[C@@H]1S2)(B(O)O)C(=O)[C@@H]1C[C@@H]2CCO[C@@H]2S1 | 0.0 |